Reaction enthalpies from bond strengths, computed (gas phase, 298.15 K, bond dissociation enthalpies in kcal/mol, ±0.5 kcal/mol):

CC(=O)CC(N)CC=O + N → NN + CC(=O)CCCC=O
Broken: N-C in CC(=O)CC(N)CC=O 86.7, N-H in N 107.2
Formed: N-N in NN 65.4, C-H in CC(=O)CCCC=O 99.7
ΔH = 193.9 - 165.1 = 28.8 kcal/mol